Reaction energies (calculated, isolated molecules, 298.15 K, machine-learned potential, ±0.7 kcal/mol)

reaction	type	reaction enthalpy (kcal/mol)	ΔG (kcal/mol)
COC(=O)c1cccnc1C + O[N+](=O)[O-] ⇌ COC(=O)c1ccc([N+](=O)[O-])nc1C + O	nitration of the aromatic ring with nitric acid	-28.2	-26.9
COC(=O)c1cccnc1C + ClCl ⇌ Cc1ncccc1C(=O)OCCl + Cl	chlorination of a saturated carbon	-27.2	-26.5
COC(=O)c1cccnc1C + ClCl ⇌ COC(=O)c1ccc(Cl)nc1C + Cl	chlorination of the aromatic ring	-31.0	-30.6
COC(=O)c1cccnc1C + O[N+](=O)[O-] ⇌ COC(=O)c1c([N+](=O)[O-])ccnc1C + O	nitration of the aromatic ring with nitric acid	-23.7	-22.6
COC(=O)c1cccnc1C + ClCl ⇌ COC(=O)c1c(Cl)ccnc1C + Cl	chlorination of the aromatic ring	-25.7	-25.8
COC(=O)c1cccnc1C + ClCl ⇌ COC(=O)c1cccnc1CCl + Cl	chlorination of a saturated carbon	-26.0	-25.5
COC(=O)c1cccnc1C + O ⇌ CO + Cc1ncccc1C(=O)O	hydrolysis of the C(=O)-O bond	4.9	3.7
COC(=O)c1cccnc1C + C ⇌ COC=O + Cc1cccnc1C	exchange of groups with methane	7.3	4.7